## Conformers, calculated (isolated molecules, atoms numbered as in the SMILES, hydrogens last, machine-learned potential, ±0.1 kcal/mol)

### CS[C@]1(N)CC[C@@H](O[C@H]2C[C@@H](C=O)N2C(N)=O)NC1

conformer: shape | energy above the lowest (kcal/mol)
- 1: C1-S2-C3-N4 58°; S2-C3-N4-H23 178°; C6-C7-O8-C9 -166°; C7-O8-C9-C10 164°; C10-C11-C12-O13 -175°; S2 on C3 axial; N4 on C3 equatorial; O8 on C7 axial; hydrogen bond N16-H···O13 2.19 Å; hydrogen bond N18-H···O17 1.98 Å | 0.00
- 2: C1-S2-C3-N4 62°; S2-C3-N4-H23 162°; C6-C7-O8-C9 -157°; C7-O8-C9-C10 159°; C10-C11-C12-O13 134°; S2 on C3 equatorial; N4 on C3 axial; O8 on C7 equatorial; hydrogen bond N16-H···O13 2.12 Å; hydrogen bond N18-H···O17 1.98 Å | 1.56
- 3: C1-S2-C3-N4 -178°; S2-C3-N4-H23 54°; C6-C7-O8-C9 -168°; C7-O8-C9-C10 77°; C10-C11-C12-O13 -31°; S2 on C3 equatorial; N4 on C3 axial; O8 on C7 equatorial | 2.87
- 4: C1-S2-C3-N4 -178°; S2-C3-N4-H23 -63°; C6-C7-O8-C9 -175°; C7-O8-C9-C10 93°; C10-C11-C12-O13 128°; S2 on C3 equatorial; N4 on C3 axial; O8 on C7 equatorial; hydrogen bond N16-H···O13 2.17 Å | 4.80
- 5: C1-S2-C3-N4 60°; S2-C3-N4-H23 59°; C6-C7-O8-C9 144°; C7-O8-C9-C10 153°; C10-C11-C12-O13 -124°; S2 on C3 equatorial; N4 on C3 axial; O8 on C7 equatorial; hydrogen bond N18-H···O17 1.98 Å | 5.16

### CS[C@]1(N)CC[C@@H](OC2CCCCC2)[C@@H]([Si](C)(C)C)C1

- 1: C1-S2-C3-N4 -61°; S2-C3-N4-H24 -54°; C6-C7-O8-C9 -120°; C7-O8-C9-C10 66°; C7-C15-Si16-C17 -85°; S2 on C3 equatorial; N4 on C3 axial; O8 on C7 equatorial; Si16 on C15 axial; O8 on C9 equatorial | 0.00
- 2: C1-S2-C3-N4 -63°; S2-C3-N4-H24 179°; C6-C7-O8-C9 -75°; C7-O8-C9-C10 -115°; C7-C15-Si16-C17 54° | 2.28
- 3: C1-S2-C3-N4 60°; S2-C3-N4-H24 -178°; C6-C7-O8-C9 -87°; C7-O8-C9-C10 -152°; C7-C15-Si16-C17 78°; hydrogen bond N4-H···O8 2.05 Å | 2.95
- 4: C1-S2-C3-N4 65°; S2-C3-N4-H24 -70°; C6-C7-O8-C9 -105°; C7-O8-C9-C10 -172°; C7-C15-Si16-C17 -169° | 3.26
- 5: C1-S2-C3-N4 49°; S2-C3-N4-H24 163°; C6-C7-O8-C9 -58°; C7-O8-C9-C10 -58°; C7-C15-Si16-C17 -158° | 4.28